Electron affinities of radicals, computed (gas phase, 298.15 K, ±0.5 kcal/mol)

radical: anion, electron affinity (kcal/mol)
C=C(C)C[N]C(=O)CN: C=C(C)C[N-]C(=O)CN, 67.3
C=C(C)CNC(=O)[CH]N: C=C(C)CNC(=O)[CH-]N, 25.7
C=CC=C(F)C(=O)[CH]F: C=CC=C(F)C(=O)[CH-]F, 54.0
[O]CCCN=C=O: O=C=NCCC[O-], 51.7
[NH]NC1CCCCN1: [NH-]NC1CCCCN1, 5.7
N[N]C1CCCCN1: N[N-]C1CCCCN1, 5.3
NNC1CCCC[N]1: NNC1CCCC[N-]1, 28.7
Cc1occc1C[O]: Cc1occc1C[O-], 49.3